## Acidities, calculated (gas phase, 298.15 K, ±3 kJ/mol)

### C=CC(=O)C1(OC(N)=O)C(N)(NC)C1(NC(C)=O)OCNN

| ion formed | atom | deprotonation enthalpy (kJ/mol) |
| --- | --- | --- |
| C=CC(=O)C1(OC(N)=O)C(N)(NC)C1([N-]C(C)=O)OCNN | N | 1397 |
| C=CC(=O)C1(OC([NH-])=O)C(N)(NC)C1(NC(C)=O)OCNN | N | 1420 |
| C=CC(=O)C1(OC(N)=O)C(N)(NC)C1(NC([CH2-])=O)OCNN | C | 1486 |
| C=CC(=O)C1(OC(N)=O)C(N)(NC)C1(NC(C)=O)OCN[NH-] | N | 1555 |

### C=CC(Br)Sc1n[nH]c(F)c1C(C)=O

| ion formed | atom | deprotonation enthalpy (kJ/mol) |
| --- | --- | --- |
| C=CC(Br)Sc1n[n-]c(F)c1C(C)=O | N | 1345 |
| C=CC(Br)Sc1n[nH]c(F)c1C([CH2-])=O | C | 1476 |

### C=CC(C)(NC(C)=O)c1c(F)cc(Cl)c([N+](=O)[O-])c1S(N)(=O)=O

| ion formed | atom | deprotonation enthalpy (kJ/mol) |
| --- | --- | --- |
| C=CC(C)(NC(C)=O)c1c(F)cc(Cl)c([N+](=O)[O-])c1S([NH-])(=O)=O | N | 1344 |
| C=CC(C)([N-]C(C)=O)c1c(F)cc(Cl)c([N+](=O)[O-])c1S(N)(=O)=O | N | 1403 |
| C=CC(C)(NC([CH2-])=O)c1c(F)cc(Cl)c([N+](=O)[O-])c1S(N)(=O)=O | C | 1488 |

### C=CC(C)(c1nccc2nnc(N)nc12)C1CS1

| ion formed | atom | deprotonation enthalpy (kJ/mol) |
| --- | --- | --- |
| C=CC(C)(c1nccc2nnc([NH-])nc12)C1CS1 | N | 1423 |